Calculated reaction energies (gas phase, 298.15 K, ±0.5 to 1.1 kcal/mol):

reaction	reaction enthalpy (kcal/mol)	Gibbs energy of reaction (kcal/mol)	log10 K
CCc1cnc(Cl)nc1 + C = CC + Cc1cnc(Cl)nc1	2.7	1.4	-1.0
CCc1cnc(Cl)nc1 + ClCl = CC(Cl)c1cnc(Cl)nc1 + Cl	-28.6	-27.7	20.3
CCc1cnc(Cl)nc1 + ClCl = ClCCc1cnc(Cl)nc1 + Cl	-27.9	-27.1	19.8
CCc1cnc(Cl)nc1 + ClCl = CCc1cnc(Cl)nc1Cl + Cl	-30.8	-30.0	22.0
C#Cc1cc(N)[nH]n1 + O[N+](=O)[O-] = C#Cc1n[nH]c(N)c1[N+](=O)[O-] + O	-30.7	-28.7	21.0
C#Cc1cc(N)[nH]n1 + C = C#C + Cc1cc(N)[nH]n1	5.7	5.3	-3.9
C#Cc1cc(N)[nH]n1 + ClCl = C#Cc1n[nH]c(N)c1Cl + Cl	-26.7	-26.2	19.2
C#Cc1cc(N)[nH]n1 + [H][H] = C=Cc1cc(N)[nH]n1	-43.4	-34.5	25.3
CS(=O)c1ccc(S)[nH]1 + O[N+](=O)[O-] = CS(=O)c1[nH]c(S)cc1[N+](=O)[O-] + O	-31.1	-29.2	21.4
CS(=O)c1ccc(S)[nH]1 + O[N+](=O)[O-] = CS(=O)c1cc([N+](=O)[O-])c(S)[nH]1 + O	-29.6	-27.8	20.4
CS(=O)c1ccc(S)[nH]1 + ClCl = CS(=O)c1cc(Cl)c(S)[nH]1 + Cl	-26.8	-26.3	19.3
CS(=O)c1ccc(S)[nH]1 + ClCl = O=S(CCl)c1ccc(S)[nH]1 + Cl	-24.7	-24.0	17.6
COc1ccc(Cc2cnsc2)cc1O[Si](C)(C)C + O[N+](=O)[O-] = COc1ccc(Cc2cnsc2[N+](=O)[O-])cc1O[Si](C)(C)C + O	-23.9	-21.8	16.0
COc1ccc(Cc2cnsc2)cc1O[Si](C)(C)C + ClCl = COc1ccc(Cc2csnc2Cl)cc1O[Si](C)(C)C + Cl	-30.0	-28.7	21.0
COc1ccc(Cc2cnsc2)cc1O[Si](C)(C)C + C = COc1ccc(C)cc1O[Si](C)(C)C + Cc1cnsc1	3.2	-1.0	0.8
COc1ccc(Cc2cnsc2)cc1O[Si](C)(C)C + O[N+](=O)[O-] = COc1ccc(Cc2cnsc2)c([N+](=O)[O-])c1O[Si](C)(C)C + O	-28.0	-25.9	19.0
C#Cc1coc(S(C)(=O)=O)n1 + [H][H] = C=Cc1coc(S(C)(=O)=O)n1	-44.6	-35.6	26.1
C#Cc1coc(S(C)(=O)=O)n1 + ClCl = C#Cc1coc(S(=O)(=O)CCl)n1 + Cl	-21.5	-20.8	15.2
C#Cc1coc(S(C)(=O)=O)n1 + C = C#C + Cc1coc(S(C)(=O)=O)n1	3.8	3.6	-2.6
C#Cc1coc(S(C)(=O)=O)n1 + O[N+](=O)[O-] = C#Cc1nc(S(C)(=O)=O)oc1[N+](=O)[O-] + O	-18.0	-16.7	12.2
c1ccc(Cc2cocn2)cc1 + ClCl = Clc1nc(Cc2ccccc2)co1 + Cl	-25.2	-24.4	17.9
c1ccc(Cc2cocn2)cc1 + C = Cc1ccccc1 + Cc1cocn1	2.6	-0.3	0.2
c1ccc(Cc2cocn2)cc1 + O[N+](=O)[O-] = O=[N+]([O-])c1ccccc1Cc1cocn1 + O	-28.5	-26.5	19.5
c1ccc(Cc2cocn2)cc1 + O[N+](=O)[O-] = O=[N+]([O-])c1ccc(Cc2cocn2)cc1 + O	-30.3	-28.7	21.1
C=CCC(=S)Cc1cccs1 + O = OCCCC(=S)Cc1cccs1	-8.8	2.8	-2.0
C=CCC(=S)Cc1cccs1 + Cl = CC(Cl)CC(=S)Cc1cccs1	-17.9	-6.6	4.9
C=CCC(=S)Cc1cccs1 + O[N+](=O)[O-] = C=CCC(=S)Cc1ccc([N+](=O)[O-])s1 + O	-26.4	-24.8	18.2
C=CCC(=S)Cc1cccs1 + C=CC=C = S=C(Cc1cccs1)CC1CC=CCC1	-40.4	-25.0	18.3
CSCCCCN + C = CCCCSC + CN	4.7	2.0	-1.4
CSCCCCN + ClCl = CSCC(Cl)CCN + Cl	-31.4	-30.9	22.7
CSCCCCN + C = CCCSC + CCN	2.9	0.2	-0.1
CSCCCCN + ClCl = CSCCCC(N)Cl + Cl	-36.4	-36.2	26.5
BrCNCc1ccccc1 + ClCl = Clc1ccc(CNCBr)cc1 + Cl	-29.4	-28.8	21.1
BrCNCc1ccccc1 + Cl = ClCNCc1ccccc1 + Br	2.8	2.7	-1.9
BrCNCc1ccccc1 + O[N+](=O)[O-] = O=[N+]([O-])c1ccccc1CNCBr + O	-28.1	-26.3	19.3
BrCNCc1ccccc1 + ClCl = ClC(Br)NCc1ccccc1 + Cl	-26.0	-25.4	18.6
CSC(O)CC(F)(F)F = CSC=CC(F)(F)F + O	11.5	-0.2	0.2
CSC(O)CC(F)(F)F = CSC(=O)CC(F)(F)F + [H][H]	9.3	0.5	-0.4
CSC(O)CC(F)(F)F + ClCl = CSC(O)(Cl)CC(F)(F)F + Cl	-28.4	-26.7	19.6
CSC(O)CC(F)(F)F + ClCl = OC(CC(F)(F)F)SCCl + Cl	-26.6	-25.6	18.8
C=CCNC(=O)NCC1CC1 + O = O=C(NCCCO)NCC1CC1	-11.2	0.2	-0.2
C=CCNC(=O)NCC1CC1 + [H][H] = C=CCNC(=O)NCCCC	-35.5	-28.5	20.9
C=CCNC(=O)NCC1CC1 + C=CC=C = O=C(NCC1CC=CCC1)NCC1CC1	-40.2	-25.4	18.6
C=CCNC(=O)NCC1CC1 + Cl = O=C(NCCCCl)NCC1CC1	-16.4	-5.7	4.2
CC(=O)CC=NCC1CC1 + [H][H] = CC(O)CC=NCC1CC1	-17.2	-7.6	5.6
CC(=O)CC=NCC1CC1 + O = CC(O)(O)CC=NCC1CC1	-8.4	4.1	-3.0
CC(=O)CC=NCC1CC1 + [H][H] = CC(=O)CC=NCC(C)C	-38.2	-30.1	22.1
CC(=O)CC=NCC1CC1 + [H][H] = CC(=O)CCNCC1CC1	-22.1	-13.3	9.8